**Calculated vibrations (gas phase, harmonic)**

Oc1cc([C@H]2CO2)[nH]n1, C5H6N2O2

Vibrational wavenumbers, cm⁻¹: 70, 134, 168, 302, 352, 389, 418, 486, 543, 644, 692, 710, 754, 785, 856, 899, 993, 1008, 1058, 1100, 1146, 1157, 1175, 1181, 1240, 1270, 1335, 1381, 1474, 1526, 1551, 1564, 1633, 3117, 3162, 3218, 3282, 3682, 3818
Zero-point energy: 301 kJ/mol
Entropy at 298.15 K (vibrations below 60 cm^-1 counted as 60): 362.6 J/(mol K)
Rotational constants (GHz): 5.888, 0.960, 0.873

Sc1cc(-c2ccc(Cl)cc2)[nH]n1, C9H7ClN2S

Vibrational wavenumbers, cm⁻¹: 44, 55, 81, 145, 155, 218, 247, 272, 309, 376, 414, 440, 464, 496, 528, 563, 639, 677, 692, 728, 752, 796, 841, 849, 915, 966, 976, 982, 984, 1035, 1082, 1121, 1124, 1159, 1198, 1201, 1285, 1314, 1329, 1401, 1427, 1432, 1489, 1524, 1601, 1619, 1657, 2717, 3182, 3194, 3214, 3216, 3268, 3679
Zero-point energy: 371 kJ/mol
Entropy at 298.15 K (vibrations below 60 cm^-1 counted as 60): 449.8 J/(mol K)
Rotational constants (GHz): 2.902, 0.217, 0.204

Sc1cc(C2CC2)n[nH]1, C6H8N2S

Vibrational wavenumbers, cm⁻¹: 27, 126, 149, 183, 234, 263, 380, 427, 518, 523, 661, 668, 723, 798, 815, 834, 909, 927, 959, 997, 1015, 1056, 1084, 1086, 1123, 1131, 1212, 1212, 1224, 1251, 1355, 1399, 1463, 1466, 1497, 1535, 1576, 2682, 3148, 3151, 3184, 3239, 3252, 3271, 3675
Zero-point energy: 349 kJ/mol
Entropy at 298.15 K (vibrations below 60 cm^-1 counted as 60): 384.2 J/(mol K)
Rotational constants (GHz): 5.554, 0.663, 0.623

[SiH3]c1cc(-c2ccc(Cl)cc2)n[nH]1, C9H9ClN2Si

Vibrational wavenumbers, cm⁻¹: 9, 39, 54, 82, 122, 186, 223, 252, 299, 362, 411, 424, 474, 513, 550, 552, 631, 641, 668, 704, 723, 733, 752, 821, 838, 856, 940, 953, 965, 966, 973, 990, 1022, 1034, 1074, 1120, 1123, 1173, 1198, 1223, 1259, 1303, 1324, 1389, 1413, 1456, 1478, 1540, 1575, 1621, 1653, 2252, 2271, 2271, 3193, 3204, 3215, 3218, 3260, 3667
Zero-point energy: 414 kJ/mol
Entropy at 298.15 K (vibrations below 60 cm^-1 counted as 60): 465.3 J/(mol K)
Rotational constants (GHz): 2.820, 0.218, 0.202

[SiH3]c1cc(-c2ccncc2)[nH]n1, C8H9N3Si

Vibrational wavenumbers, cm⁻¹: 33, 44, 78, 93, 170, 198, 296, 304, 382, 424, 486, 532, 565, 629, 666, 674, 694, 701, 738, 753, 825, 844, 879, 938, 960, 970, 980, 982, 996, 1004, 1008, 1087, 1090, 1108, 1173, 1187, 1243, 1248, 1295, 1352, 1397, 1411, 1436, 1468, 1523, 1594, 1610, 1658, 2256, 2266, 2268, 3174, 3177, 3192, 3203, 3260, 3665
Zero-point energy: 408 kJ/mol
Entropy at 298.15 K (vibrations below 60 cm^-1 counted as 60): 436.0 J/(mol K)
Rotational constants (GHz): 3.002, 0.367, 0.332